## Tautomeric equilibria, computed (gas phase, 298.15 K, from a machine-learned potential, ±0.6 kcal/mol)

| tautomer A | tautomer B | ΔH (A to B) (kcal/mol) | ΔG (A to B) (kcal/mol) | B at equilibrium (%) |
| --- | --- | --- | --- | --- |
| CNc1nnc(SC2=CNC(=CCO)S2)s1 | CNc1nnc(Sc2cnc(CCO)s2)s1 | -18.5 | -18.2 | >99 |
| CN=c1[nH]nc(SC2=CNC(=CCO)S2)s1 | CNc1nnc(Sc2cnc(CCO)s2)s1 | -25.4 | -25.0 | >99 |
| CN=c1[nH]nc(Sc2cnc(CCO)s2)s1 | CNc1nnc(Sc2cnc(CCO)s2)s1 | -4.1 | -3.6 | >99 |
| C#CCC=C(S)c1ccc(Cl)cc1 | C#CCCC(=S)c1ccc(Cl)cc1 | -1.0 | -0.4 | 67 |
| CN(CCc1ccccc1)C(O)=CS(C)(=O)=O | CN(CCc1ccccc1)C(=O)CS(C)(=O)=O | -14.5 | -14.7 | >99 |
| N=C(O)C=C(O)CC1CO1 | NC(=O)CC(O)=CC1CO1 | -7.0 | -7.3 | >99 |
| NC(=O)C=C(O)CC1CO1 | NC(=O)CC(O)=CC1CO1 | 7.2 | 7.2 | <1 |
| NC(=O)CC(=O)CC1CO1 | NC(=O)CC(O)=CC1CO1 | 5.2 | 5.9 | <1 |
| N=C(O)CC(=O)CC1CO1 | NC(=O)CC(O)=CC1CO1 | -7.4 | -7.2 | >99 |
| C=CCC1CCC(C2CCC2)=C1O | C=CCC1CCC(C2CCC2)C1=O | -9.8 | -10.1 | >99 |
| C=CCC1=C(O)C(C2CCC2)CC1 | C=CCC1CCC(C2CCC2)C1=O | -10.3 | -10.7 | >99 |
| CN(C)C1=C(O)CCC1 | CN(C)C1CCCC1=O | -6.4 | -6.1 | >99 |
| CN(C)C1CCC=C1O | CN(C)C1CCCC1=O | -7.1 | -7.4 | >99 |
| C=C(O)c1cccc(S(=O)(=O)NCOC)c1 | COCNS(=O)(=O)c1cccc(C(C)=O)c1 | -12.0 | -12.4 | >99 |
| CS(=O)(=O)N1CC(Br)C=C1O | CS(=O)(=O)N1CC(Br)CC1=O | -14.8 | -14.9 | >99 |